Calculated reaction thermochemistry (isolated molecules, 298.15 K, ±0.6 kcal/mol):

reaction                                         type                                           ΔH (kcal/mol)
C#CCC=CC=C=O + Cl -> C#CCC(Cl)CC=C=O             addition of hydrogen chloride to the C=C bond  -12.9
C#CCC=CC=C=O + C=C -> C#CCC1C=CC(=O)CC1          Diels-Alder reaction with ethylene             -47.8
C#CCC=CC=C=O + Br -> C#CCCC(Br)C=C=O             addition of hydrogen bromide to the C=C bond   -14.3
C#CCC=CC=C=O + BrBr -> C#CCC(Br)C(Br)C=C=O       addition of bromine to the C=C bond            -24.9
C#CCC=CC=C=O + C=CC=C -> C#CCC1CC=CCC1C=C=O      Diels-Alder reaction with 1,3-butadiene        -37.7
C#CCC=CC=C=O + O -> C#CCC(O)CC=C=O               addition of water to the C=C bond              -8.7
C#CCC=CC=C=O + O -> C#CCCC(O)C=C=O               addition of water to the C=C bond              -8.5
C#CCC=CC=C=O + ClCl -> C#CC(Cl)C=CC=C=O + Cl     chlorination of a saturated carbon             -26.3
C=C(C)C=CC=C=O + C=CC=C -> C=C(C)C1CC=CCC1C=C=O  Diels-Alder reaction with 1,3-butadiene        -31.4
C=C(C)C=CC=C=O + [H][H] -> C=C(C)CCC=C=O         hydrogenation of the C=C bond                  -20.5
C=C(C)C=CC=C=O + BrBr -> C=C(C)C(Br)C(Br)C=C=O   addition of bromine to the C=C bond            -20.3
C=C(C)C=CC=C=O + Br -> CC(C)(Br)C=CC=C=O         addition of hydrogen bromide to the C=C bond   -14.4
C=C(C)C=CC=C=O + Cl -> C=C(C)C(Cl)CC=C=O         addition of hydrogen chloride to the C=C bond  -7.2
C=C(C)C=CC=C=O + O -> C=C(C)CC(O)C=C=O           addition of water to the C=C bond              -2.8
C=C(C)C=CC=C=O + C=CC=C -> CC1(C=CC=C=O)CC=CCC1  Diels-Alder reaction with 1,3-butadiene        -34.1
C=C(C)C=CC=C=O + Br -> CC(C=CC=C=O)CBr           addition of hydrogen bromide to the C=C bond   -10.8
C=CCC=CC=C=O + BrBr -> C=CCC(Br)C(Br)C=C=O       addition of bromine to the C=C bond            -25.5
C=CCC=CC=C=O + C -> C=C + CCC=CC=C=O             exchange of groups with methane                5.0
C=CCC=CC=C=O + Br -> CC(Br)CC=CC=C=O             addition of hydrogen bromide to the C=C bond   -19.9
C=CCC=CC=C=O + O -> CC(O)CC=CC=C=O               addition of water to the C=C bond              -12.6
C=CCC=CC=C=O + C=C -> C=CCC1C=CC(=O)CC1          Diels-Alder reaction with ethylene             -47.9
C=CCC=CC=C=O + ClCl -> C=CC(Cl)C=CC=C=O + Cl     chlorination of a saturated carbon             -29.8
C=CCC=CC=C=O + [H][H] -> C=CCCCC=C=O             hydrogenation of the C=C bond                  -25.7
C=CCC=CC=C=O + O -> C=CCCC(O)C=C=O               addition of water to the C=C bond              -7.3